Effects of one substituent (computed, isolated molecules, 298.15 K, ±0.02 eV):

Bond dissociation enthalpy

{"substituent": "hydroxy", "molecule": "CC(C)(C)c1cccc(CCO)c1", "product": "CC(C)(C)c1cc[c]c(CCO)c1 + [H]", "bond_dissociation_enthalpy_ev": 4.894}
{"substituent": "carbamoyl", "molecule": "CC(C)(C)c1cccc(CCC(N)=O)c1", "product": "CC(C)(C)c1cc[c]c(CCC(N)=O)c1 + [H]", "bond_dissociation_enthalpy_ev": 4.884}
{"substituent": "trifluoromethyl", "molecule": "CC(C)(C)c1cccc(CCC(F)(F)F)c1", "product": "CC(C)(C)c1cc[c]c(CCC(F)(F)F)c1 + [H]", "bond_dissociation_enthalpy_ev": 4.899}
{"substituent": "dimethylamino", "molecule": "CN(C)CCc1cccc(C(C)(C)C)c1", "product": "CN(C)CCc1[c]ccc(C(C)(C)C)c1 + [H]", "bond_dissociation_enthalpy_ev": 4.893}
{"substituent": "isopropyl", "molecule": "CC(C)CCc1cccc(C(C)(C)C)c1", "product": "CC(C)CCc1[c]ccc(C(C)(C)C)c1 + [H]", "bond_dissociation_enthalpy_ev": 4.886}
{"substituent": "H", "molecule": "CCc1cccc(C(C)(C)C)c1", "product": "CCc1[c]ccc(C(C)(C)C)c1 + [H]", "bond_dissociation_enthalpy_ev": 4.891}
{"substituent": "amino", "molecule": "CC(C)(C)c1cccc(CCN)c1", "product": "CC(C)(C)c1cc[c]c(CCN)c1 + [H]", "bond_dissociation_enthalpy_ev": 4.889}
{"substituent": "methoxy", "molecule": "COCCc1cccc(C(C)(C)C)c1", "product": "COCCc1[c]ccc(C(C)(C)C)c1 + [H]", "bond_dissociation_enthalpy_ev": 4.889}
{"substituent": "formyl", "molecule": "CC(C)(C)c1cccc(CCC=O)c1", "product": "CC(C)(C)c1cc[c]c(CCC=O)c1 + [H]", "bond_dissociation_enthalpy_ev": 4.878}
{"substituent": "nitro", "molecule": "CC(C)(C)c1cccc(CC[N+](=O)[O-])c1", "product": "CC(C)(C)c1cc[c]c(CC[N+](=O)[O-])c1 + [H]", "bond_dissociation_enthalpy_ev": 4.887}
{"substituent": "chloro", "molecule": "CC(C)(C)c1cccc(CCCl)c1", "product": "CC(C)(C)c1cc[c]c(CCCl)c1 + [H]", "bond_dissociation_enthalpy_ev": 4.900}
{"substituent": "methylsulfonyl", "molecule": "CC(C)(C)c1cccc(CCS(C)(=O)=O)c1", "product": "CC(C)(C)c1cc[c]c(CCS(C)(=O)=O)c1 + [H]", "bond_dissociation_enthalpy_ev": 4.889}

{"substituent": "methoxycarbonyl", "molecule": "COC(=O)c1ccc2c(N)c[nH]c2c1", "product": "COC(=O)c1[c]c2[nH]cc(N)c2cc1 + [H]", "bond_dissociation_enthalpy_ev": 4.968}
{"substituent": "nitro", "molecule": "Nc1c[nH]c2cc([N+](=O)[O-])ccc12", "product": "Nc1c[nH]c2[c]c([N+](=O)[O-])ccc12 + [H]", "bond_dissociation_enthalpy_ev": 5.043}
{"substituent": "acetoxy", "molecule": "CC(=O)Oc1ccc2c(N)c[nH]c2c1", "product": "CC(=O)Oc1[c]c2[nH]cc(N)c2cc1 + [H]", "bond_dissociation_enthalpy_ev": 4.940}
{"substituent": "bromo", "molecule": "Nc1c[nH]c2cc(Br)ccc12", "product": "Nc1c[nH]c2[c]c(Br)ccc12 + [H]", "bond_dissociation_enthalpy_ev": 4.974}
{"substituent": "isopropyl", "molecule": "CC(C)c1ccc2c(N)c[nH]c2c1", "product": "CC(C)c1[c]c2[nH]cc(N)c2cc1 + [H]", "bond_dissociation_enthalpy_ev": 4.902}
{"substituent": "cyano", "molecule": "N#Cc1ccc2c(N)c[nH]c2c1", "product": "N#Cc1[c]c2[nH]cc(N)c2cc1 + [H]", "bond_dissociation_enthalpy_ev": 4.996}
{"substituent": "methylthio", "molecule": "CSc1ccc2c(N)c[nH]c2c1", "product": "CSc1[c]c2[nH]cc(N)c2cc1 + [H]", "bond_dissociation_enthalpy_ev": 4.894}
{"substituent": "acetamido", "molecule": "CC(=O)Nc1ccc2c(N)c[nH]c2c1", "product": "CC(=O)Nc1[c]c2[nH]cc(N)c2cc1 + [H]", "bond_dissociation_enthalpy_ev": 4.949}
{"substituent": "methyl", "molecule": "Cc1ccc2c(N)c[nH]c2c1", "product": "Cc1[c]c2[nH]cc(N)c2cc1 + [H]", "bond_dissociation_enthalpy_ev": 4.918}
{"substituent": "ethynyl", "molecule": "C#Cc1ccc2c(N)c[nH]c2c1", "product": "C#Cc1[c]c2[nH]cc(N)c2cc1 + [H]", "bond_dissociation_enthalpy_ev": 4.975}
{"substituent": "tert-butyl", "molecule": "CC(C)(C)c1ccc2c(N)c[nH]c2c1", "product": "CC(C)(C)c1[c]c2[nH]cc(N)c2cc1 + [H]", "bond_dissociation_enthalpy_ev": 4.863}
{"substituent": "chloro", "molecule": "Nc1c[nH]c2cc(Cl)ccc12", "product": "Nc1c[nH]c2[c]c(Cl)ccc12 + [H]", "bond_dissociation_enthalpy_ev": 4.997}

Imine formation with methylamine with CN

{"substituent": "mercapto", "molecule": "CCC(=O)C(O)S", "product": "CCC(=NC)C(O)S + O", "reaction_enthalpy_ev": 0.129}
{"substituent": "trimethylsilyl", "molecule": "CCC(=O)C(O)[Si](C)(C)C", "product": "CCC(=NC)C(O)[Si](C)(C)C + O", "reaction_enthalpy_ev": 0.008}
{"substituent": "4-aminophenyl", "molecule": "CCC(=O)C(O)c1ccc(N)cc1", "product": "CCC(=NC)C(O)c1ccc(N)cc1 + O", "reaction_enthalpy_ev": -0.062}
{"substituent": "isopropenyl", "molecule": "C=C(C)C(O)C(=O)CC", "product": "C=C(C)C(O)C(CC)=NC + O", "reaction_enthalpy_ev": -0.055}
{"substituent": "trifluoromethoxy", "molecule": "CCC(=O)C(O)OC(F)(F)F", "product": "CCC(=NC)C(O)OC(F)(F)F + O", "reaction_enthalpy_ev": -0.140}
{"substituent": "H", "molecule": "CCC(=O)CO", "product": "CCC(CO)=NC + O", "reaction_enthalpy_ev": -0.032}
{"substituent": "allyl", "molecule": "C=CCC(O)C(=O)CC", "product": "C=CCC(O)C(CC)=NC + O", "reaction_enthalpy_ev": -0.043}